**Calculated reaction enthalpies from bond strengths (gas phase, 298.15 K, bond dissociation enthalpies in kJ/mol, ±1.8 kJ/mol)**

SCOCS + C → CSCOCS + [H][H]; broken S-H in SCOCS 364.6, C-H in C 438.0; formed S-C in CSCOCS 310.4, H-H in [H][H] 435.4; ΔH 802.6 - 745.8 = 56.8 kJ/mol